## Vibrations of N#CCOCc1ccco1, C7H7NO2, calculated (isolated molecules, harmonic)

Vibrational wavenumbers, cm⁻¹: 28, 50, 109, 137, 241, 288, 351, 365, 459, 597, 612, 644, 757, 768, 839, 888, 898, 901, 931, 941, 988, 1033, 1057, 1111, 1141, 1185, 1253, 1261, 1299, 1330, 1387, 1407, 1429, 1485, 1494, 1544, 1640, 2290, 3041, 3046, 3132, 3134, 3256, 3269, 3292
Zero-point energy: 3.553 eV
Entropy at 298.15 K (vibrations below 60 cm^-1 counted as 60): 396.6 J/(mol K)
Rotational constants (GHz): 2.780, 0.877, 0.757